Conformers, calculated (gas phase, atoms numbered as in the SMILES, hydrogens last, ±0.4 kJ/mol):

C=Cc1cc(Cc2cccc(NC)c2)c[nH]1

conformer	shape	relative energy (kJ/mol)
1	C1-C2-C3-C4 179°; C4-C5-C6-C7 52°; C5-C6-C7-C8 -127°; C10-C11-N12-C13 163°	0.00
2	C1-C2-C3-C4 178°; C4-C5-C6-C7 52°; C5-C6-C7-C8 65°; C10-C11-N12-C13 -18°	1.56
3	C1-C2-C3-C4 178°; C4-C5-C6-C7 50°; C5-C6-C7-C8 -118°; C10-C11-N12-C13 -19°	1.70
4	C1-C2-C3-C4 180°; C4-C5-C6-C7 -59°; C5-C6-C7-C8 -71°; C10-C11-N12-C13 -164°	2.15
5	C1-C2-C3-C4 -179°; C4-C5-C6-C7 -55°; C5-C6-C7-C8 -78°; C10-C11-N12-C13 163°	2.19

C=Cc1cc(Cc2cnnc(OCC)n2)ccc1C(F)F

conformer	shape	relative energy (kJ/mol)
1	C1-C2-C3-C4 -31°; C4-C5-C6-C7 66°; C5-C6-C7-C8 90°; N10-C11-O12-C13 -1°; C11-O12-C13-C14 179°	0.00
2	C1-C2-C3-C4 -33°; C4-C5-C6-C7 -69°; C5-C6-C7-C8 -85°; N10-C11-O12-C13 -1°; C11-O12-C13-C14 -80°	2.62
3	C1-C2-C3-C4 -33°; C4-C5-C6-C7 -104°; C5-C6-C7-C8 86°; N10-C11-O12-C13 -2°; C11-O12-C13-C14 -80°	3.20
4	C1-C2-C3-C4 140°; C4-C5-C6-C7 -113°; C5-C6-C7-C8 70°; N10-C11-O12-C13 -1°; C11-O12-C13-C14 179°	3.80
5	C1-C2-C3-C4 -32°; C4-C5-C6-C7 -83°; C5-C6-C7-C8 -114°; N10-C11-O12-C13 177°; C11-O12-C13-C14 -78°	5.52

C=Cc1cc(Cc2nnc(S(C)(=O)=O)c(C(=O)CCN)n2)ncn1

conformer	shape	relative energy (kJ/mol)
1	C1-C2-C3-C4 179°; C4-C5-C6-C7 60°; C5-C6-C7-N8 -93°; N9-C10-S11-C12 -93°; C10-C15-C16-O17 -56°	0.00
2	C1-C2-C3-C4 -180°; C4-C5-C6-C7 -176°; C5-C6-C7-N8 -111°; N9-C10-S11-C12 -95°; C10-C15-C16-O17 -60°	1.53
3	C1-C2-C3-C4 179°; C4-C5-C6-C7 -62°; C5-C6-C7-N8 92°; N9-C10-S11-C12 -93°; C10-C15-C16-O17 -56°	2.97
4	C1-C2-C3-C4 -180°; C4-C5-C6-C7 47°; C5-C6-C7-N8 -99°; N9-C10-S11-C12 -94°; C10-C15-C16-O17 -61°	4.56
5	C1-C2-C3-C4 9°; C4-C5-C6-C7 -62°; C5-C6-C7-N8 86°; N9-C10-S11-C12 93°; C10-C15-C16-O17 60°	7.76

C=Cc1cc(Cl)c2c(COc3ccccc3)csc2c1

conformer	shape	relative energy (kJ/mol)
1	C1-C2-C3-C4 1°; C7-C8-C9-O10 -179°; C8-C9-O10-C11 -179°; C9-O10-C11-C12 0°	0.00
2	C1-C2-C3-C4 1°; C7-C8-C9-O10 -178°; C8-C9-O10-C11 81°; C9-O10-C11-C12 175°	0.64
3	C1-C2-C3-C4 168°; C7-C8-C9-O10 -179°; C8-C9-O10-C11 178°; C9-O10-C11-C12 -179°	1.87
4	C1-C2-C3-C4 167°; C7-C8-C9-O10 -177°; C8-C9-O10-C11 82°; C9-O10-C11-C12 172°	2.55
5	C1-C2-C3-C4 -167°; C7-C8-C9-O10 -175°; C8-C9-O10-C11 80°; C9-O10-C11-C12 -6°	2.58

C=Cc1cc(Cl)cc(N(C)[C@H]2CC[C@H]3CO[C@]3(F)N2)c1

conformer	shape	relative energy (kJ/mol)
1	C1-C2-C3-C4 -176°; C7-C8-N9-C10 21°; C8-N9-C11-C12 138°	0.00
2	C1-C2-C3-C4 -3°; C7-C8-N9-C10 28°; C8-N9-C11-C12 146°	0.00
3	C1-C2-C3-C4 4°; C7-C8-N9-C10 9°; C8-N9-C11-C12 161°; N9 on C11 axial; C15 on C14 equatorial; O16 on C17 equatorial; F18 on C17 axial	0.01
4	C1-C2-C3-C4 8°; C7-C8-N9-C10 -150°; C8-N9-C11-C12 147°	0.69
5	C1-C2-C3-C4 168°; C7-C8-N9-C10 -156°; C8-N9-C11-C12 140°	0.80

C=Cc1cc(Cl)cc(N(C)[C@H]2CC[C@@H]3CO[C@@]3(F)N2)c1

conformer	shape	relative energy (kJ/mol)
1	C1-C2-C3-C4 -178°; C7-C8-N9-C10 167°; C8-N9-C11-C12 83°; N9 on C11 equatorial; C15 on C14 equatorial; O16 on C17 equatorial; F18 on C17 axial	0.00
2	C1-C2-C3-C4 -6°; C7-C8-N9-C10 -5°; C8-N9-C11-C12 141°; N9 on C11 equatorial; C15 on C14 equatorial; O16 on C17 equatorial; F18 on C17 axial	0.88
3	C1-C2-C3-C4 4°; C7-C8-N9-C10 173°; C8-N9-C11-C12 138°; N9 on C11 equatorial; C15 on C14 equatorial; O16 on C17 equatorial; F18 on C17 axial	1.74
4	C1-C2-C3-C4 -164°; C7-C8-N9-C10 -11°; C8-N9-C11-C12 109°; N9 on C11 equatorial; C15 on C14 equatorial; O16 on C17 equatorial; F18 on C17 axial	2.06
5	C1-C2-C3-C4 14°; C7-C8-N9-C10 177°; C8-N9-C11-C12 -50°; N9 on C11 equatorial; C15 on C14 equatorial; O16 on C17 equatorial; F18 on C17 axial	2.97